Vibrations of COC(=O)O/N=C\CCO[C@@H]1C[C@@](Br)(SCSCN(C)C)S1, C12H21BrN2O4S3, calculated (isolated molecules, harmonic)

Harmonic vibrations (cm^-1): 8, 13, 18, 25, 29, 33, 41, 53, 83, 93, 105, 114, 122, 139, 150, 166, 188, 188, 199, 204, 212, 219, 252, 256, 293, 303, 311, 319, 329, 347, 374, 400, 434, 462, 480, 494, 523, 566, 595, 626, 664, 664, 696, 709, 764, 771, 791, 830, 840, 843, 876, 886, 897, 915, 922, 950, 993, 1041, 1058, 1066, 1071, 1079, 1089, 1103, 1118, 1134, 1144, 1147, 1167, 1183, 1190, 1197, 1226, 1228, 1248, 1258, 1280, 1293, 1308, 1312, 1331, 1353, 1362, 1364, 1380, 1431, 1438, 1446, 1452, 1469, 1474, 1480, 1484, 1487, 1498, 1500, 1509, 1510, 1523, 1524, 1696, 1827, 2954, 2969, 3011, 3047, 3053, 3056, 3059, 3071, 3072, 3074, 3077, 3080, 3119, 3121, 3124, 3127, 3131, 3143, 3157, 3187, 3190
Zero-point energy: 885.7 kJ/mol
Entropy at 298.15 K (vibrations below 60 cm^-1 counted as 60): 743.2 J/(mol K)
Rotational constants (GHz): 0.208, 0.085, 0.065